Effects of one substituent (computed, gas phase, 298.15 K, from a machine-learned potential, ±0.5 kcal/mol)

**Bond dissociation enthalpy**

substituent: molecule, product, bond dissociation enthalpy (kcal/mol)
ethynyl: C#CCOc1cccc(C(=O)O)c1, C#C[CH2] + [O]c1cccc(C(=O)O)c1, 54.2
acetyl: CC(=O)COc1cccc(C(=O)O)c1, [CH2]C(C)=O + [O]c1cccc(C(=O)O)c1, 60.9
mercapto: O=C(O)c1cccc(OCS)c1, [O]c1cccc(C(=O)O)c1 + [CH2]S, 61.7
nitro: O=C(O)c1cccc(OC[N+](=O)[O-])c1, [O]c1cccc(C(=O)O)c1 + [CH2][N+](=O)[O-], 66.6
H: COc1cccc(C(=O)O)c1, [CH3] + [O]c1cccc(C(=O)O)c1, 67.0
ethyl: CCCOc1cccc(C(=O)O)c1, [CH2]CC + [O]c1cccc(C(=O)O)c1, 69.6
hydroxymethyl: O=C(O)c1cccc(OCCO)c1, [O]c1cccc(C(=O)O)c1 + [CH2]CO, 70.3
methoxy: COCOc1cccc(C(=O)O)c1, [CH2]OC + [O]c1cccc(C(=O)O)c1, 70.8

**Proton affinity**

substituent: molecule, product, proton affinity (kcal/mol)
nitro: CSc1cc([N+](=O)[O-])n[nH]1, CSc1cc([N+](=O)[O-])[nH+][nH]1, 203.8
methylsulfonyl: CSc1cc(S(C)(=O)=O)n[nH]1, CSc1cc(S(C)(=O)=O)[nH+][nH]1, 210.4
ethynyl: C#Cc1cc(SC)[nH]n1, C#Cc1cc(SC)[nH][nH+]1, 217.8
phenyl: CSc1cc(-c2ccccc2)n[nH]1, CSc1cc(-c2ccccc2)[nH+][nH]1, 222.1
methyl: CSc1cc(C)n[nH]1, CSc1cc(C)[nH+][nH]1, 222.7
amino: CSc1cc(N)n[nH]1, CSc1cc(N)[nH+][nH]1, 224.6
benzyl: CSc1cc(Cc2ccccc2)n[nH]1, CSc1cc(Cc2ccccc2)[nH+][nH]1, 226.1
dimethylamino: CSc1cc(N(C)C)n[nH]1, CSc1cc(N(C)C)[nH+][nH]1, 229.7

difluoromethyl: CC#CCC(=O)SCC(F)F, CC#CCC(=[OH+])SCC(F)F, 201.9
4-chlorophenyl: CC#CCC(=O)SCc1ccc(Cl)cc1, CC#CCC(=[OH+])SCc1ccc(Cl)cc1, 205.3
H: CC#CCC(=O)SC, CC#CCC(=[OH+])SC, 206.6
2-thienyl: CC#CCC(=O)SCc1cccs1, CC#CCC(=[OH+])SCc1cccs1, 207.1
hydroxymethyl: CC#CCC(=O)SCCO, CC#CCC(=[OH+])SCCO, 210.3
2-oxopropyl: CC#CCC(=O)SCCC(C)=O, CC#CCC(=[OH+])SCCC(C)=O, 213.9